Calculated positions (Å) and forces (eV/Å, ±0.009), distorted molecules. Atoms in the order of the SMILES, hydrogens last

CC(C)CC(=O)/C=C(/O)c1ccc(N)cc1:

Energy above the relaxed shape: 0.605 eV

33
positions, forces
C 0.535 -4.708 -1.108 -0.797 -0.885 0.095
C 0.755 -3.194 -0.930 -1.224 -2.266 0.056
C 1.378 -2.695 -2.176 2.571 1.435 -0.484
C -0.598 -2.570 -0.677 0.538 1.154 1.169
C -0.472 -1.119 -0.188 -0.887 -0.667 -0.640
O 0.601 -0.653 0.119 0.568 0.344 0.293
C -1.756 -0.421 -0.163 0.359 3.271 1.014
C -1.931 0.945 0.148 -0.343 -2.872 -0.950
O -3.190 1.432 -0.086 0.458 1.335 0.778
C -0.956 1.897 0.637 0.841 0.022 1.185
C -0.867 3.170 0.071 -1.607 -0.571 -1.220
C -0.024 4.119 0.541 1.431 -0.315 1.559
C 0.815 3.825 1.650 -0.220 1.085 -1.151
N 1.669 4.769 2.187 0.825 2.559 -1.670
C 0.750 2.588 2.207 0.099 -1.851 1.247
C -0.115 1.612 1.743 -0.671 -0.262 -0.975
H 1.461 -5.247 -1.300 0.141 0.117 -0.070
H -0.162 -4.958 -1.943 0.515 0.452 0.332
H 0.070 -5.203 -0.233 0.265 0.455 -0.150
H 1.393 -3.086 -0.061 0.151 0.426 0.032
H 2.378 -3.191 -2.369 -1.104 0.377 0.232
H 0.782 -2.834 -3.067 -0.375 -0.129 -0.100
H 1.622 -1.610 -2.077 -0.284 -0.697 -0.215
H -1.168 -3.056 0.119 0.133 -0.315 -0.003
H -1.236 -2.574 -1.537 -0.309 -0.137 -0.742
H -2.642 -0.911 -0.480 -0.513 -0.524 -0.220
H -3.216 2.330 0.339 -0.111 -1.248 -0.654
H -1.514 3.392 -0.800 0.528 -0.073 0.533
H 0.087 5.039 0.055 -0.027 1.215 -0.566
H 2.490 4.433 2.670 -0.219 -0.137 -0.115
H 1.935 5.569 1.509 -0.663 -1.969 1.666
H 1.394 2.339 3.055 -0.169 0.151 -0.252
H -0.148 0.606 2.165 0.098 0.519 -0.015

O=C(O)Cc1ccc(C2CC2)s1:

Energy above the relaxed shape: 0.232 eV

22
positions, forces
O -3.022 -0.511 -1.427 -0.348 0.215 0.217
C -3.517 -0.368 -0.335 2.013 -0.354 -0.303
O -4.814 -0.400 -0.110 -0.569 0.285 1.232
C -2.727 -0.223 0.959 -0.363 0.463 0.187
C -1.242 -0.240 0.836 0.315 0.152 -0.739
C -0.380 -1.290 1.073 -0.701 0.998 -0.016
C 0.961 -0.963 0.799 0.700 0.915 -0.151
C 1.127 0.327 0.353 0.708 0.263 -0.901
C 2.400 1.036 -0.087 -1.653 -0.060 1.219
C 3.504 0.238 -0.647 -0.100 0.390 -0.503
C 2.747 1.178 -1.549 0.427 0.995 0.653
S -0.385 1.129 0.170 -0.232 -0.644 0.610
H -5.229 -0.474 -0.953 -0.637 -0.167 -1.105
H -3.097 0.684 1.475 0.201 -0.430 -0.215
H -3.020 -1.065 1.572 -0.181 -0.193 0.282
H -0.725 -2.219 1.461 -0.113 -0.548 0.187
H 1.831 -1.573 0.954 -0.004 -0.389 0.076
H 2.637 1.876 0.581 0.150 -0.381 -0.460
H 4.465 0.555 -0.352 0.991 0.002 0.140
H 3.360 -0.804 -0.817 -0.034 -0.493 0.055
H 3.208 2.138 -1.833 -0.252 -0.770 0.057
H 2.043 0.762 -2.225 -0.321 -0.251 -0.524

O=C(CB(O)O)[C@@H](O)c1ccccc1:

Energy above the relaxed shape: 7.729 eV

25
positions, forces
O 1.299 2.315 1.017 5.873 21.612 5.157
C 1.046 1.329 0.770 -4.632 -20.277 -5.342
C 1.930 0.313 0.125 0.542 0.496 -4.165
B 2.562 -0.754 1.055 7.668 3.106 -6.481
O 1.911 -1.449 1.812 -2.569 -6.839 6.891
O 4.014 -1.138 0.804 -2.360 1.156 0.539
C -0.276 0.777 1.113 -2.771 -3.453 3.036
O -0.963 1.675 1.943 -4.098 -8.147 0.453
C -1.163 0.214 -0.043 4.200 -4.248 3.727
C -1.903 1.090 -0.716 -1.045 -0.620 -2.462
C -2.535 0.808 -1.847 2.754 -9.778 1.650
C -2.484 -0.779 -2.198 -4.977 11.939 -4.212
C -1.847 -1.478 -1.429 4.669 -10.704 4.468
C -1.051 -1.205 -0.310 -6.470 11.260 -5.998
H 2.734 0.893 -0.525 -1.456 -1.154 1.456
H 1.238 -0.225 -0.706 1.674 0.881 1.951
H 2.460 -2.188 2.294 -1.564 2.197 -1.427
H 4.521 -0.515 0.248 -0.816 -0.509 0.534
H -0.126 -0.137 1.910 0.138 1.723 -2.323
H -0.660 2.459 1.887 3.620 8.663 -0.822
H -1.890 2.029 -0.445 0.107 4.817 1.841
H -3.068 1.253 -2.489 -3.726 4.323 -4.122
H -3.097 -1.011 -3.026 -0.228 -0.797 -0.610
H -1.940 -2.581 -1.708 0.424 1.017 0.587
H -0.606 -1.804 0.207 5.045 -6.662 5.675

COC(=O)C[C@@H](C#N)CO:

Energy above the relaxed shape: 2.061 eV

19
positions, forces
C 1.277 -1.287 2.904 -6.627 4.928 0.378
O 1.352 -0.983 1.553 -0.942 1.775 -2.546
C 0.463 -0.014 1.061 -0.241 -1.286 0.728
O -0.425 0.501 1.730 1.812 -0.735 -1.149
C 0.721 0.194 -0.450 1.043 -3.409 1.126
C -0.350 0.968 -1.106 3.507 3.572 1.998
C 0.214 1.452 -2.359 -0.860 1.907 -6.779
N 0.337 1.824 -3.520 -0.153 -1.827 5.803
C -1.579 0.302 -1.136 -6.520 -3.461 -3.146
O -1.562 -0.886 -2.093 -0.076 -0.011 4.256
H 1.456 -0.368 3.462 0.439 -0.243 0.326
H 0.165 -1.519 3.169 1.976 -0.142 -0.319
H 1.899 -2.002 3.061 3.792 -4.511 1.285
H 1.737 0.522 -0.551 0.387 1.033 -0.027
H 0.849 -0.816 -0.993 -0.665 1.106 1.163
H -0.480 1.887 -0.471 -0.054 -0.506 -0.468
H -2.060 -0.167 -0.248 1.306 0.750 -0.120
H -2.437 0.909 -1.587 1.321 -0.164 0.794
H -1.407 -0.491 -2.892 0.554 1.223 -3.305

O=[N+]([O-])c1ccc(/C=C/[SiH3])cc1:

Energy above the relaxed shape: 0.245 eV

21
positions, forces
O -3.319 0.074 -3.560 0.017 0.124 -1.362
N -3.410 0.016 -2.362 0.270 -0.301 1.091
O -4.454 -0.028 -1.736 -0.452 0.039 0.228
C -2.167 -0.027 -1.595 1.537 0.334 -0.605
C -0.929 0.044 -2.305 -1.526 -0.248 0.509
C 0.221 0.028 -1.553 0.747 -0.040 0.708
C 0.214 -0.021 -0.126 -0.702 0.083 -1.354
C 1.483 -0.059 0.571 0.762 0.334 1.962
C 1.670 0.062 1.935 -1.135 -0.258 -2.183
Si 3.298 0.041 2.708 1.586 0.245 0.585
C -1.036 -0.043 0.500 0.518 -0.707 1.797
C -2.210 -0.081 -0.207 -0.079 0.303 -1.375
H -0.917 0.063 -3.394 -0.044 0.059 0.421
H 1.182 0.044 -2.066 -0.173 0.017 0.142
H 2.372 -0.143 -0.053 -0.156 -0.048 0.003
H 0.783 0.179 2.543 -0.101 0.025 0.110
H 4.359 -0.107 1.633 -0.492 0.110 0.479
H 3.523 1.307 3.506 -0.065 -0.443 -0.414
H 3.454 -1.067 3.694 -0.104 0.117 -0.244
H -1.107 -0.176 1.607 0.186 0.339 -1.065
H -3.169 -0.114 0.238 -0.595 -0.086 0.569

CC(=O)N[C@@H]1CCC=C[C@@H]1OC(C)=O:

Energy above the relaxed shape: 2.612 eV

29
positions, forces
C 1.713 -3.211 1.594 -0.557 5.459 1.380
C 1.730 -2.268 0.375 -4.927 1.749 3.681
O 2.515 -2.353 -0.475 2.768 -0.189 -3.209
N 0.653 -1.264 0.383 2.830 -2.492 -0.750
C 0.634 -0.233 -0.632 -0.850 -4.810 -2.242
C 1.561 0.833 -0.382 1.421 2.184 0.013
C 1.566 1.748 -1.580 0.163 0.214 -2.761
C 0.149 2.018 -2.129 1.280 0.773 0.151
C -0.907 1.321 -1.772 2.086 -0.606 1.350
C -0.772 0.184 -0.874 -1.457 -1.089 1.872
O -1.233 0.451 0.543 -3.354 0.829 -1.032
C -2.687 0.617 0.684 1.638 -2.306 -8.243
C -2.933 1.023 1.986 -4.053 -1.337 5.565
O -3.476 0.391 -0.326 3.508 1.180 5.058
H 2.640 -3.006 2.123 0.016 -0.331 0.097
H 1.635 -4.135 1.276 -0.030 -4.642 -1.530
H 0.852 -3.002 2.264 0.588 -0.033 -0.365
H 0.143 -1.165 1.217 -0.576 0.283 0.818
H 0.856 -0.875 -1.615 0.253 1.668 1.702
H 2.577 0.451 -0.204 -0.426 0.140 0.172
H 1.205 1.448 0.460 0.265 -0.437 0.087
H 2.040 2.706 -1.390 0.061 0.104 0.223
H 2.191 1.310 -2.458 -0.969 0.465 1.394
H -0.053 2.857 -2.788 0.565 -0.042 -0.097
H -1.835 1.504 -2.106 -3.029 0.843 -1.226
H -1.442 -0.631 -1.224 0.736 0.231 0.255
H -4.131 0.946 2.106 2.724 0.529 0.025
H -2.504 0.275 2.807 -0.726 1.389 -1.992
H -2.572 1.993 2.293 0.056 0.275 -0.393